# Proton affinities, calculated (gas phase, 298.15 K, ±0.5 kcal/mol)

## CN(C)CC(N)N=O

ion formed          atom  proton affinity (kcal/mol)
C[NH+](C)CC(N)N=O   N     228.7
CN(C)CC([NH3+])N=O  N     218.4

## C=NOC(=O)CC1CC1

ion formed           atom  proton affinity (kcal/mol)
C=NOC(=[OH+])CC1CC1  O     205.8
C=[NH+]OC(=O)CC1CC1  N     205.2
C=N[OH+]C(=O)CC1CC1  O     184.2

## N#Cc1nnon1

ion formed      atom  proton affinity (kcal/mol)
[NH+]#Cc1nnon1  N     165.7
N#Cc1non[nH+]1  N     159.9
N#Cc1nno[nH+]1  N     155.7
N#Cc1n[nH+]on1  N     151.5